## Acidities (computed, gas phase, 298.15 K, ±0.6 kcal/mol)

### CS(=O)(=O)C12CCCCC1OCN2

| ion formed | atom | deprotonation enthalpy (kcal/mol) |
| --- | --- | --- |
| [CH2-]S(=O)(=O)C12CCCCC1OCN2 | C | 357.8 |

### COC(=O)CNC(=O)C(N)C1CO1

| ion formed | atom | deprotonation enthalpy (kcal/mol) |
| --- | --- | --- |
| COC(=O)C[N-]C(=O)C(N)C1CO1 | N | 350.2 |
| COC(=O)[CH-]NC(=O)C(N)C1CO1 | C | 358.4 |
| COC(=O)CNC(=O)[C-](N)C1CO1 | C | 364.2 |
| COC(=O)CNC(=O)C([NH-])C1CO1 | N | 374.5 |

### CC(Oc1ccccc1)c1n[nH]nc1F

| ion formed | atom | deprotonation enthalpy (kcal/mol) |
| --- | --- | --- |
| CC(Oc1ccccc1)c1n[n-]nc1F | N | 332.5 |